## Heats of reaction (computed, gas phase, 298.15 K, from a machine-learned potential, ±3 kJ/mol)

| reaction | type | heat of reaction (kJ/mol) | Gibbs energy of reaction (kJ/mol) |
| --- | --- | --- | --- |
| CC1(C#N)OCCO1 + C = C#N + CC1(C)OCCO1 | exchange of groups with methane | 11.5 | 13.3 |
| CC1(C(=O)O)OCCO1 + C = CC1(C)OCCO1 + O=CO | exchange of groups with methane | 14.0 | 6.5 |
| CC1(C(F)(F)F)OCCO1 + C = CC1(C)OCCO1 + FC(F)F | exchange of groups with methane | 17.7 | 11.1 |